Vibrations of CC(=O)CCC(=O)/C=C(/O)C(C)C, C10H16O3, computed (isolated molecules, harmonic)

Vibrational wavenumbers, cm⁻¹: 22, 27, 37, 46, 82, 137, 157, 168, 217, 229, 235, 253, 263, 303, 322, 357, 414, 417, 482, 500, 542, 585, 631, 677, 687, 763, 774, 827, 864, 923, 938, 944, 958, 982, 1003, 1037, 1068, 1090, 1131, 1141, 1191, 1200, 1222, 1229, 1249, 1303, 1346, 1363, 1375, 1388, 1398, 1408, 1421, 1448, 1462, 1467, 1475, 1486, 1496, 1498, 1510, 1522, 1656, 1731, 1776, 3038, 3041, 3043, 3044, 3051, 3091, 3108, 3110, 3114, 3119, 3121, 3128, 3138, 3141, 3163, 3808
Zero-point energy: 154.6 kcal/mol
Entropy at 298.15 K (vibrations below 60 cm^-1 counted as 60): 516.1 J/(mol K)
Rotational constants (GHz): 1.580, 0.367, 0.338